Computed vibrations of N#C/C=C\c1cccc(OC(F)(F)F)c1, C10H6F3NO (gas phase, harmonic):

Harmonic vibrations (cm^-1): 13, 22, 58, 94, 125, 156, 191, 254, 308, 315, 348, 410, 437, 487, 492, 518, 537, 615, 630, 642, 691, 704, 740, 768, 786, 818, 875, 911, 937, 954, 992, 996, 1005, 1019, 1114, 1172, 1196, 1212, 1240, 1259, 1278, 1309, 1334, 1348, 1431, 1473, 1531, 1628, 1654, 1666, 2268, 3168, 3202, 3203, 3204, 3222, 3236
Zero-point energy: 372.0 kJ/mol
Entropy at 298.15 K (vibrations below 60 cm^-1 counted as 60): 473.0 J/(mol K)
Rotational constants (GHz): 1.663, 0.272, 0.249